Calculated heats of reaction (isolated molecules, 298.15 K, machine-learned potential, ±0.6 kcal/mol)

reaction	type	reaction enthalpy (kcal/mol)	ΔG (kcal/mol)
CCC(N)C(=O)O + CN (methylamine) = CCC(N)C(=O)NC + O (water)	condensation of the acid with methylamine	-8.3	-7.3
CCC(N)C(=O)O + CO (methanol) = CCC(N)C(=O)OC + O (water)	esterification with methanol	-5.0	-3.8
CCC(N)C(=O)O + ClCl (chlorine) = CCC(N)(Cl)C(=O)O + Cl (hydrogen chloride)	chlorination of a saturated carbon	-32.7	-31.3
CCC(N)C(=O)O = CCCN + O=C=O (carbon dioxide)	loss of carbon dioxide	-4.4	-14.9
CCC(N)C(=O)O + ClCl (chlorine) = NC(CCCl)C(=O)O + Cl (hydrogen chloride)	chlorination of a saturated carbon	-28.4	-26.9
CCC(N)C(=O)O + C (methane) = CC(=O)O (acetic acid) + CCCN	exchange of groups with methane	4.7	2.2
C1COC(C2CC2)=N1 + [H][H] (hydrogen) = CCCC1=NCCO1	opening of the three-membered ring with hydrogen	-35.4	-27.9
C1COC(C2CC2)=N1 + ClCl (chlorine) = ClC1(C2=NCCO2)CC1 + Cl (hydrogen chloride)	chlorination of a saturated carbon	-25.6	-24.4
C1COC(C2CC2)=N1 + ClCl (chlorine) = ClC1COC(C2CC2)=N1 + Cl (hydrogen chloride)	chlorination of a saturated carbon	-31.9	-30.7
C1COC(C2CC2)=N1 + [H][H] (hydrogen) = C1COC(C2CC2)N1	hydrogenation of the C=N bond	-9.6	-0.1
C1COC(C2CC2)=N1 + [H][H] (hydrogen) = CC(C)C1=NCCO1	opening of the three-membered ring with hydrogen	-36.9	-28.7
C=CC(=O)C=CCO + C#N (hydrogen cyanide) = C=CC(O)(C#N)C=CCO	addition of hydrogen cyanide to the carbonyl group	-6.4	4.8
C=CC(=O)C=CCO = C=CC(=O)C=CC=O + [H][H] (hydrogen)	loss of hydrogen from the alcohol	16.6	7.9
C=CC(=O)C=CCO + BrBr (bromine) = O=C(C=CCO)C(Br)CBr	addition of bromine to the C=C bond	-25.8	-14.3
C=CC(=O)C=CCO + CN (methylamine) = C=CC(C=CCO)=NC + O (water)	imine formation with methylamine	-2.3	0.1
C=CC(=O)C=CCO + Cl (hydrogen chloride) = C=CC(=O)CC(Cl)CO	addition of hydrogen chloride to the C=C bond	-16.7	-5.2
C=CC(=O)C=CCO + CO (methanol) = C=CC(O)(C=CCO)OC	addition of methanol to the carbonyl group	-5.3	7.7
C=CC(=O)C=CCO + [H][H] (hydrogen) = C=CC(=O)CCCO	hydrogenation of the C=C bond	-29.4	-19.5
C=CC(=O)C=CCO + [H][H] (hydrogen) = CCC(=O)C=CCO	hydrogenation of the C=C bond	-30.8	-22.3
NC(=O)c1cccnn1 + ClCl (chlorine) = NC(=O)c1ccc(Cl)nn1 + Cl (hydrogen chloride)	chlorination of the aromatic ring	-28.8	-28.3
NC(=O)c1cccnn1 + ClCl (chlorine) = NC(=O)c1cc(Cl)cnn1 + Cl (hydrogen chloride)	chlorination of the aromatic ring	-27.9	-27.4
NC(=O)c1cccnn1 + O[N+](=O)[O-] (nitric acid) = NC(=O)c1nnccc1[N+](=O)[O-] + O (water)	nitration of the aromatic ring with nitric acid	-18.1	-16.8
NC(=O)c1cccnn1 + C (methane) = Cc1cccnn1 + NC=O (formamide)	exchange of groups with methane	10.5	7.3
NC(=O)c1cccnn1 + O (water) = N (ammonia) + O=C(O)c1cccnn1	hydrolysis of the C(=O)-N bond	4.4	4.8
NC(=O)c1cccnn1 + O[N+](=O)[O-] (nitric acid) = NC(=O)c1ccc([N+](=O)[O-])nn1 + O (water)	nitration of the aromatic ring with nitric acid	-24.3	-23.1
c1cscn1 + ClCl (chlorine) = Clc1nccs1 + Cl (hydrogen chloride)	chlorination of the aromatic ring	-26.6	-26.2
c1cscn1 + ClCl (chlorine) = Clc1cncs1 + Cl (hydrogen chloride)	chlorination of the aromatic ring	-23.9	-23.5
c1cscn1 + O[N+](=O)[O-] (nitric acid) = O=[N+]([O-])c1nccs1 + O (water)	nitration of the aromatic ring with nitric acid	-23.3	-22.2
c1cscn1 + O[N+](=O)[O-] (nitric acid) = O=[N+]([O-])c1cscn1 + O (water)	nitration of the aromatic ring with nitric acid	-25.8	-24.6
N#CCNC(=O)CF + O (water) = N#CCN + O=C(O)CF	hydrolysis of the C(=O)-N bond	6.9	5.7
N#CCNC(=O)CF + C (methane) = CCF + N#CCNC=O	exchange of groups with methane	6.8	4.8
N#CCNC(=O)CF + C (methane) = CC(=O)NCC#N + CF (fluoromethane)	exchange of groups with methane	3.8	1.9
N#CCNC(=O)CF + O (water) = NC(=O)CNC(=O)CF	addition of water to the C≡N bond	-23.1	-11.1
N#CCNC(=O)CF + ClCl (chlorine) = N#CCNC(=O)C(F)Cl + Cl (hydrogen chloride)	chlorination of a saturated carbon	-26.2	-25.6
N#CCNC(=O)CF + ClCl (chlorine) = N#CC(Cl)NC(=O)CF + Cl (hydrogen chloride)	chlorination of a saturated carbon	-24.7	-24.0
COCOS(=O)(=O)OC + O (water) = COCO + COS(=O)(=O)O	hydrolysis of the sulfonate or sulfate	1.9	0.6
COCOS(=O)(=O)OC + O (water) = CO (methanol) + COCOS(=O)(=O)O	hydrolysis of the sulfonate or sulfate	3.3	2.8
COCOS(=O)(=O)OC + ClCl (chlorine) = COC(Cl)OS(=O)(=O)OC + Cl (hydrogen chloride)	chlorination of a saturated carbon	-29.6	-28.6
COCOS(=O)(=O)OC + ClCl (chlorine) = COS(=O)(=O)OCOCCl + Cl (hydrogen chloride)	chlorination of a saturated carbon	-29.9	-29.0
NCCc1ccccc1 + ClCl (chlorine) = NC(Cl)Cc1ccccc1 + Cl (hydrogen chloride)	chlorination of a saturated carbon	-36.1	-35.1
NCCc1ccccc1 + O[N+](=O)[O-] (nitric acid) = NCCc1ccc([N+](=O)[O-])cc1 + O (water)	nitration of the aromatic ring with nitric acid	-31.0	-29.8
NCCc1ccccc1 + C (methane) = CCN (ethylamine) + Cc1ccccc1 (toluene)	exchange of groups with methane	3.6	0.8
NCCc1ccccc1 + ClCl (chlorine) = NCCc1ccc(Cl)cc1 + Cl (hydrogen chloride)	chlorination of the aromatic ring	-29.5	-29.1
NCCc1ccccc1 + ClCl (chlorine) = NCC(Cl)c1ccccc1 + Cl (hydrogen chloride)	chlorination of a saturated carbon	-30.3	-29.7
NCCc1ccccc1 + ClCl (chlorine) = NCCc1cccc(Cl)c1 + Cl (hydrogen chloride)	chlorination of the aromatic ring	-29.7	-29.1
NCCc1ccccc1 + O[N+](=O)[O-] (nitric acid) = NCCc1cccc([N+](=O)[O-])c1 + O (water)	nitration of the aromatic ring with nitric acid	-30.9	-29.5
NCCc1ccccc1 + C (methane) = CCc1ccccc1 (ethylbenzene) + CN (methylamine)	exchange of groups with methane	5.5	3.2
N=C(CCF)B(O)O + C (methane) = CC(=N)B(O)O + CCF	exchange of groups with methane	1.5	-0.8
N=C(CCF)B(O)O + ClCl (chlorine) = N=C(CC(F)Cl)B(O)O + Cl (hydrogen chloride)	chlorination of a saturated carbon	-30.8	-30.2
N=C(CCF)B(O)O + [H][H] (hydrogen) = NC(CCF)B(O)O	hydrogenation of the C=N bond	-20.7	-11.9
N=C(CCF)B(O)O + ClCl (chlorine) = N=C(B(O)O)C(Cl)CF + Cl (hydrogen chloride)	chlorination of a saturated carbon	-28.8	-27.9
N=C(CCF)B(O)O + C (methane) = CCCF + N=CB(O)O	exchange of groups with methane	7.6	5.6
COC(=O)COC(=O)O + ClCl (chlorine) = COC(=O)C(Cl)OC(=O)O + Cl (hydrogen chloride)	chlorination of a saturated carbon	-24.2	-23.6
COC(=O)COC(=O)O + O (water) = COC(=O)CO + O=C(O)O	hydrolysis of the C(=O)-O bond	0.6	-0.5
COC(=O)COC(=O)O + O (water) = CO (methanol) + O=C(O)COC(=O)O	hydrolysis of the C(=O)-O bond	5.3	4.0
COC(=O)COC(=O)O + ClCl (chlorine) = O=C(O)OCC(=O)OCCl + Cl (hydrogen chloride)	chlorination of a saturated carbon	-26.7	-25.9
COC(=O)COC(=O)O + CN (methylamine) = CNC(=O)OCC(=O)OC + O (water)	condensation of the acid with methylamine	-9.7	-9.3
COC(=O)COC(=O)O + CO (methanol) = COC(=O)COC(=O)OC + O (water)	esterification with methanol	-4.9	-3.7
COC(=O)COC(=O)O + C (methane) = COC(=O)O + COC(C)=O (methyl acetate)	exchange of groups with methane	1.2	-1.9
COC(=O)COC(=O)O + C (methane) = CCOC(=O)O + COC=O (methyl formate)	exchange of groups with methane	5.2	2.8
C#CCC=CCOC + [H][H] (hydrogen) = C#CCCCCOC	hydrogenation of the C=C bond	-29.9	-20.8
C#CCC=CCOC + O (water) = C#CCCC(O)COC	addition of water to the C=C bond	-13.4	-2.0
C#CCC=CCOC + C (methane) = C#C (acetylene) + CCC=CCOC	exchange of groups with methane	6.8	6.6
C#CCC=CCOC + C (methane) = C#CCC=C (allylacetylene) + CCOC	exchange of groups with methane	3.8	1.9
C#CCC=CCOC + BrBr (bromine) = C#CCC(Br)C(Br)COC	addition of bromine to the C=C bond	-29.4	-17.5
C#CCC=CCOC + Cl (hydrogen chloride) = C#CCCC(Cl)COC	addition of hydrogen chloride to the C=C bond	-16.9	-5.9
C#CCC=CCOC + O (water) = C#CCC(O)CCOC	addition of water to the C=C bond	-14.5	-2.6
C#CCC=CCOC + ClCl (chlorine) = C#CCC=CCOCCl + Cl (hydrogen chloride)	chlorination of a saturated carbon	-32.2	-31.3
CN=NC[N+](=O)[O-] + 3 [H][H] (hydrogen) = CN=NCN + 2 O (water)	reduction of the nitro group with hydrogen	-110.1	-106.5
CN=NC[N+](=O)[O-] + ClCl (chlorine) = O=[N+]([O-])CN=NCCl + Cl (hydrogen chloride)	chlorination of a saturated carbon	-25.1	-24.5
CN=NC[N+](=O)[O-] + ClCl (chlorine) = CN=NC(Cl)[N+](=O)[O-] + Cl (hydrogen chloride)	chlorination of a saturated carbon	-24.2	-23.4